## Enthalpies of isomers of C11H12O2S (calculated, gas phase, 298.15 K, ±1 kJ/mol)

isomer: ΔH relative to the lowest isomer listed (kJ/mol)
- C=C[C@@H](O/C=C\c1cccs1)[C@@H]1CO1: 0
- C=C[C@@H](O/C=C\c1cccs1)[C@H]1CO1: 2
- C=C[C@@H](O/C=C/c1cccs1)[C@@H]1CO1: 4
- C=C[C@@H](O/C=C/c1cccs1)[C@H]1CO1: 4